**Bonds broken and formed (calculated, gas phase, 298.15 K, bond dissociation enthalpies in kcal/mol, from a machine-learned potential, ±0.6 kcal/mol)**

C=CC=C(C(=O)[N+](=O)[O-])c1ccccc1 + C (methane) → C=CC=C(C(C)=O)c1ccccc1 + O=[NH+][O-]; broken C-N in C=CC=C(C(=O)[N+](=O)[O-])c1ccccc1 49.4, C-H in C (methane) 104.7; formed C-C in C=CC=C(C(C)=O)c1ccccc1 82.9, N-H in O=[NH+][O-] 70.4; ΔH 154.1 - 153.3 = 0.8 kcal/mol